# Geometry and vibrations (computed, gas phase, Å, at the energy minimum)

## C=C/C=C/[C@@H](O)CCO, C7H12O2

Vibrational wavenumbers, cm⁻¹: 48, 50, 138, 153, 170, 196, 260, 289, 333, 396, 426, 449, 519, 526, 582, 665, 833, 879, 918, 929, 952, 964, 978, 1034, 1068, 1092, 1111, 1132, 1188, 1219, 1244, 1267, 1303, 1317, 1327, 1346, 1374, 1396, 1427, 1460, 1463, 1472, 1520, 1652, 1709, 2987, 3004, 3041, 3094, 3094, 3136, 3146, 3149, 3162, 3246, 3793, 3838
Zero-point energy: 475 kJ/mol
Entropy at 298.15 K (vibrations below 60 cm^-1 counted as 60): 417.5 J/(mol K)
Rotational constants (GHz): 5.614, 0.563, 0.537

21
C=C/C=C/[C@@H](O)CCO
C -2.917 2.571 -1.686
C -2.523 1.392 -1.191
C -1.227 1.180 -0.568
C -0.817 0.003 -0.076
C 0.515 -0.206 0.566
O 0.349 -0.601 1.937
C 1.323 -1.296 -0.118
C 2.665 -1.563 0.549
O 2.551 -2.280 1.762
H -3.888 2.694 -2.141
H -2.271 3.437 -1.644
H -3.185 0.536 -1.245
H -0.564 2.038 -0.512
H -1.469 -0.864 -0.120
H 1.083 0.731 0.529
H -0.209 0.049 2.368
H 1.490 -0.983 -1.151
H 0.743 -2.221 -0.138
H 3.190 -0.613 0.705
H 3.284 -2.174 -0.106
H 1.877 -1.831 2.281

## CS(=O)(=O)CC(=O)/C=C(/O)C1CC1, C8H12O4S

Vibrational wavenumbers, cm⁻¹: 20, 28, 59, 66, 119, 155, 182, 193, 237, 266, 273, 278, 336, 386, 398, 450, 485, 502, 553, 614, 676, 711, 740, 757, 803, 812, 838, 844, 914, 918, 949, 964, 978, 989, 1054, 1078, 1091, 1104, 1153, 1184, 1212, 1216, 1220, 1241, 1246, 1340, 1358, 1361, 1377, 1441, 1458, 1461, 1470, 1504, 1509, 1640, 1720, 3064, 3076, 3156, 3158, 3161, 3170, 3172, 3179, 3248, 3249, 3264, 3812
Zero-point energy: 518 kJ/mol
Entropy at 298.15 K (vibrations below 60 cm^-1 counted as 60): 492.9 J/(mol K)
Rotational constants (GHz): 1.715, 0.330, 0.311

25
CS(=O)(=O)CC(=O)/C=C(/O)C1CC1
C -2.808 -1.835 -0.710
S -3.236 -0.279 0.000
O -2.854 -0.293 1.384
O -4.586 0.031 -0.364
C -2.179 0.875 -0.854
C -0.701 0.516 -0.758
O -0.175 -0.012 -1.727
C -0.066 0.826 0.510
C 1.247 0.650 0.802
O 1.723 0.941 2.031
C 2.283 0.162 -0.106
C 3.385 -0.716 0.453
C 3.697 0.683 0.049
H -3.473 -2.560 -0.247
H -2.974 -1.794 -1.783
H -1.771 -2.063 -0.481
H -2.484 0.881 -1.897
H -2.411 1.831 -0.384
H -0.719 1.196 1.291
H 0.995 1.223 2.592
H 1.933 -0.054 -1.100
H 3.347 -0.930 1.510
H 3.715 -1.524 -0.181
H 3.870 1.400 0.836
H 4.242 0.847 -0.867

## Cl/C=C\c1ccncc1, C7H6ClN

Vibrational wavenumbers, cm⁻¹: 18, 137, 175, 256, 384, 395, 471, 553, 660, 690, 721, 744, 761, 842, 879, 882, 954, 983, 1005, 1009, 1094, 1114, 1211, 1227, 1247, 1285, 1367, 1388, 1443, 1529, 1595, 1642, 1672, 3159, 3174, 3178, 3194, 3224, 3243
Zero-point energy: 296 kJ/mol
Entropy at 298.15 K (vibrations below 60 cm^-1 counted as 60): 366.5 J/(mol K)
Rotational constants (GHz): 3.561, 0.797, 0.660

15
Cl/C=C\c1ccncc1
Cl -2.742 1.092 1.567
C -2.634 -0.256 0.503
C -1.536 -0.691 -0.122
C -0.156 -0.202 -0.100
C 0.400 0.606 0.895
C 1.733 0.981 0.790
N 2.541 0.625 -0.212
C 2.007 -0.153 -1.156
C 0.692 -0.591 -1.140
H -3.586 -0.740 0.354
H -1.710 -1.534 -0.781
H -0.179 0.931 1.743
H 2.177 1.601 1.558
H 2.667 -0.443 -1.964
H 0.326 -1.226 -1.935

## Cc1ccc([C@@](N)(O)CB(O)O)cc1, C9H14BNO3

Vibrational wavenumbers, cm⁻¹: 14, 33, 45, 93, 113, 182, 207, 225, 235, 293, 315, 334, 352, 380, 402, 416, 452, 473, 499, 531, 543, 605, 627, 649, 690, 738, 810, 819, 833, 852, 865, 872, 949, 969, 974, 991, 1008, 1035, 1040, 1053, 1065, 1111, 1137, 1155, 1178, 1206, 1208, 1245, 1268, 1276, 1323, 1341, 1396, 1417, 1436, 1443, 1447, 1464, 1497, 1501, 1556, 1622, 1655, 1667, 2977, 3039, 3100, 3106, 3128, 3173, 3174, 3211, 3212, 3484, 3568, 3576, 3827, 3850
Zero-point energy: 607 kJ/mol
Entropy at 298.15 K (vibrations below 60 cm^-1 counted as 60): 491.9 J/(mol K)
Rotational constants (GHz): 1.020, 0.454, 0.394

28
Cc1ccc([C@@](N)(O)CB(O)O)cc1
C -2.155 -3.472 0.949
C -1.335 -2.335 0.408
C -1.777 -1.580 -0.679
C -1.033 -0.512 -1.161
C 0.181 -0.166 -0.569
C 0.945 1.040 -1.091
N 2.353 0.929 -0.722
O 0.779 1.031 -2.509
C 0.389 2.340 -0.506
B 0.564 2.522 1.061
O -0.388 3.234 1.728
O 1.642 2.044 1.731
C 0.628 -0.916 0.517
C -0.121 -1.987 0.993
H -1.518 -4.267 1.331
H -2.790 -3.134 1.769
H -2.802 -3.890 0.180
H -2.712 -1.837 -1.159
H -1.382 0.048 -2.016
H 2.721 0.057 -1.083
H 2.866 1.674 -1.181
H 0.853 1.937 -2.818
H -0.660 2.431 -0.785
H 0.916 3.178 -0.987
H -0.171 3.315 2.660
H 2.197 1.545 1.106
H 1.562 -0.670 1.000
H 0.249 -2.559 1.834

## C[Si](C)(C)/C=C/C=N/c1ccc(Cl)cc1, C12H16ClNSi

Vibrational wavenumbers, cm⁻¹: 24, 30, 38, 67, 93, 131, 153, 163, 168, 172, 175, 190, 206, 212, 248, 271, 314, 332, 363, 403, 422, 472, 505, 550, 624, 642, 678, 681, 704, 705, 728, 742, 754, 788, 824, 832, 848, 860, 866, 867, 891, 958, 978, 994, 1029, 1032, 1116, 1120, 1145, 1186, 1234, 1250, 1289, 1289, 1297, 1300, 1312, 1321, 1372, 1433, 1458, 1460, 1461, 1470, 1471, 1478, 1523, 1614, 1625, 1638, 1673, 3028, 3028, 3029, 3030, 3091, 3109, 3111, 3112, 3114, 3115, 3116, 3165, 3189, 3199, 3211, 3215
Zero-point energy: 647 kJ/mol
Entropy at 298.15 K (vibrations below 60 cm^-1 counted as 60): 565.3 J/(mol K)
Rotational constants (GHz): 1.771, 0.118, 0.116

31
C[Si](C)(C)/C=C/C=N/c1ccc(Cl)cc1
C 0.445 -2.647 -3.594
Si -0.531 -2.645 -2.002
C -2.317 -3.051 -2.362
C 0.185 -3.873 -0.795
C -0.444 -0.936 -1.253
C 0.044 -0.662 -0.030
C 0.093 0.688 0.511
N 0.551 0.914 1.683
C 0.614 2.251 2.122
C 0.257 2.525 3.443
C 0.302 3.822 3.932
C 0.741 4.846 3.102
Cl 0.825 6.464 3.716
C 1.134 4.590 1.796
C 1.066 3.291 1.308
H 0.376 -3.617 -4.090
H 0.070 -1.893 -4.287
H 1.499 -2.438 -3.410
H -2.906 -3.085 -1.445
H -2.401 -4.022 -2.852
H -2.767 -2.307 -3.021
H -0.369 -3.876 0.145
H 0.143 -4.882 -1.207
H 1.228 -3.649 -0.571
H -0.809 -0.086 -1.829
H 0.429 -1.439 0.621
H -0.291 1.492 -0.126
H -0.065 1.709 4.075
H 0.009 4.041 4.947
H 1.495 5.396 1.174
H 1.396 3.079 0.300